Reaction enthalpies from bond strengths (calculated, isolated molecules, 298.15 K, bond dissociation enthalpies in kJ/mol, ±3 kJ/mol):

CCCCC(=CCO)c1ccc(C(N)=O)c(S)c1 + CCl (chloromethane) -> C (methane) + CC(Cl)CCC(=CCO)c1ccc(C(N)=O)c(S)c1: ΔH -33.3 kJ/mol
  broken: H-C in CCCCC(=CCO)c1ccc(C(N)=O)c(S)c1 413.9, C-Cl in CCl (chloromethane) 349.7
  formed: H-C in C (methane) 438.0, C-Cl in CC(Cl)CCC(=CCO)c1ccc(C(N)=O)c(S)c1 358.9